# Proton affinities of CC(C)(C)CCC(=O)O, calculated (isolated molecules, 298.15 K, ±0.5 kcal/mol)

ion formed: atom | proton affinity (kcal/mol)
CC(C)(C)CCC(O)=[OH+]: O | 194.9